Calculated bond dissociation enthalpies (isolated molecules, 298.15 K, some bonds left out, from a machine-learned potential, ±0.6 kcal/mol)

**O=C(OCBr)C(O)S**

bond: radicals formed; bond dissociation enthalpy (kcal/mol)
- C-S: O=C([CH]O)OCBr + [SH]; 58.0
- C-Br: [CH2]OC(=O)C(O)S + [Br]; 67.6
- C-O: O=C([CH]S)OCBr + [OH]; 78.9
- C-H: O=C(OCBr)[C](O)S + [H]; 83.1
- C-C: O=[C]OCBr + O[CH]S; 85.5
- S-H: O=C(OCBr)C(O)[S] + [H]; 88.4
- C-O: O=[C]C(O)S + [O]CBr; 96.7
- C-H: O=C(O[CH]Br)C(O)S + [H]; 99.8
- O-H: [O]C(S)C(=O)OCBr + [H]; 106.5

**O=C(OCBr)C(O)[N+](=O)[O-]**

- C-N: O=C([CH]O)OCBr + O=[N+][O-]; 41.7
- C-Br: [CH2]OC(=O)C(O)[N+](=O)[O-] + [Br]; 67.6
- C-C: O=[C]OCBr + O=[N+]([O-])[CH]O; 75.8
- C-O: [O]C(=O)C(O)[N+](=O)[O-] + [CH2]Br; 90.2
- C-H: O=C(OCBr)[C](O)[N+](=O)[O-] + [H]; 90.6
- C-O: O=C([CH][N+](=O)[O-])OCBr + [OH]; 96.3
- C-O: O=[C]C(O)[N+](=O)[O-] + [O]CBr; 97.1
- C-H: O=C(O[CH]Br)C(O)[N+](=O)[O-] + [H]; 100.4
- O-H: [O]C(C(=O)OCBr)[N+](=O)[O-] + [H]; 111.5

**O=C(OCBr)C(O)c1ccccc1**

- C-Br: [CH2]OC(=O)C(O)c1ccccc1 + [Br]; 68.1
- C-H: O=C(OCBr)[C](O)c1ccccc1 + [H]; 76.1
- C-C: O=[C]OCBr + O[CH]c1ccccc1; 78.7
- C-O: O=C([CH]c1ccccc1)OCBr + [OH]; 80.7
- C-C: O=C([CH]O)OCBr + [c]1ccccc1; 86.9
- C-O: O=[C]C(O)c1ccccc1 + [O]CBr; 97.8
- C-H: O=C(O[CH]Br)C(O)c1ccccc1 + [H]; 99.8
- O-H: [O]C(C(=O)OCBr)c1ccccc1 + [H]; 109.8
- C-H: O=C(OCBr)C(O)c1c[c]ccc1 + [H]; 112.8
- C-H: O=C(OCBr)C(O)c1cc[c]cc1 + [H]; 113.0
- C-H: O=C(OCBr)C(O)c1[c]cccc1 + [H]; 113.0

**O=C(OCC(F)(F)F)C(O)C(F)(F)F**

- C-C: O=C([CH]O)OCC(F)(F)F + F[C](F)F; 79.3
- C-C: O=[C]OCC(F)(F)F + O[CH]C(F)(F)F; 87.4
- C-H: O=C(OCC(F)(F)F)[C](O)C(F)(F)F + [H]; 89.9
- C-O: [O]C(=O)C(O)C(F)(F)F + [CH2]C(F)(F)F; 90.7
- C-O: O=C([CH]C(F)(F)F)OCC(F)(F)F + [OH]; 92.8
- C-C: [CH2]OC(=O)C(O)C(F)(F)F + F[C](F)F; 95.8
- C-O: O=[C]C(O)C(F)(F)F + [O]CC(F)(F)F; 100.7
- C-H: O=C(O[CH]C(F)(F)F)C(O)C(F)(F)F + [H]; 101.3
- O-H: [O]C(C(=O)OCC(F)(F)F)C(F)(F)F + [H]; 112.6
- C-F: O=C(OCC(F)(F)F)C(O)[C](F)F + [F]; 126.3
- C-F: O=C(OC[C](F)F)C(O)C(F)(F)F + [F]; 126.4

**O=C(OCC(F)(F)F)C(O)C1CC1**

- C-H: O=C(OCC(F)(F)F)[C](O)C1CC1 + [H]; 79.8
- C-C: O=C([CH]O)OCC(F)(F)F + [CH]1CC1; 84.6
- C-O: O=C([CH]C1CC1)OCC(F)(F)F + [OH]; 85.7
- C-C: O=[C]OCC(F)(F)F + O[CH]C1CC1; 90.2
- C-C: [CH2]OC(=O)C(O)C1CC1 + F[C](F)F; 96.0
- C-H: O=C(O[CH]C(F)(F)F)C(O)C1CC1 + [H]; 100.1
- C-O: O=[C]C(O)C1CC1 + [O]CC(F)(F)F; 100.9
- C-H: O=C(OCC(F)(F)F)C(O)[C]1CC1 + [H]; 108.5
- C-H: O=C(OCC(F)(F)F)C(O)C1[CH]C1 + [H]; 109.7
- O-H: [O]C(C(=O)OCC(F)(F)F)C1CC1 + [H]; 110.5
- C-F: O=C(OC[C](F)F)C(O)C1CC1 + [F]; 126.4

**O=C(OCC(F)(F)F)C(O)CO**

- C-C: O=C([CH]O)OCC(F)(F)F + [CH2]O; 74.4
- C-H: O=C(OCC(F)(F)F)[C](O)CO + [H]; 85.9
- C-O: [O]C(=O)C(O)CO + [CH2]C(F)(F)F; 90.6
- C-C: O=[C]OCC(F)(F)F + O[CH]CO; 91.3
- C-O: O=C([CH]CO)OCC(F)(F)F + [OH]; 91.5
- C-H: O=C(OCC(F)(F)F)C(O)[CH]O + [H]; 96.1
- C-C: [CH2]OC(=O)C(O)CO + F[C](F)F; 96.4
- C-O: [CH2]C(O)C(=O)OCC(F)(F)F + [OH]; 97.2
- C-H: O=C(O[CH]C(F)(F)F)C(O)CO + [H]; 100.8
- C-O: O=[C]C(O)CO + [O]CC(F)(F)F; 101.6
- O-H: [O]CC(O)C(=O)OCC(F)(F)F + [H]; 108.0
- O-H: [O]C(CO)C(=O)OCC(F)(F)F + [H]; 111.2
- C-F: O=C(OC[C](F)F)C(O)CO + [F]; 127.2

**O=C(OCC(F)(F)F)C(O)Cc1ccccc1**

- C-C: O=C([CH]O)OCC(F)(F)F + [CH2]c1ccccc1; 65.2
- C-H: O=C(OCC(F)(F)F)[C](O)Cc1ccccc1 + [H]; 83.6
- C-O: [O]C(=O)C(O)Cc1ccccc1 + [CH2]C(F)(F)F; 90.2
- C-O: O=C([CH]Cc1ccccc1)OCC(F)(F)F + [OH]; 91.3
- C-C: O=[C]OCC(F)(F)F + O[CH]Cc1ccccc1; 92.5
- C-H: O=C(OCC(F)(F)F)C(O)[CH]c1ccccc1 + [H]; 92.6
- C-C: [CH2]OC(=O)C(O)Cc1ccccc1 + F[C](F)F; 97.0
- C-H: O=C(O[CH]C(F)(F)F)C(O)Cc1ccccc1 + [H]; 100.6
- C-O: O=[C]C(O)Cc1ccccc1 + [O]CC(F)(F)F; 102.0
- C-C: [CH2]C(O)C(=O)OCC(F)(F)F + [c]1ccccc1; 105.7
- O-H: [O]C(Cc1ccccc1)C(=O)OCC(F)(F)F + [H]; 110.4
- C-H: O=C(OCC(F)(F)F)C(O)Cc1c[c]ccc1 + [H]; 112.6
- C-H: O=C(OCC(F)(F)F)C(O)Cc1cc[c]cc1 + [H]; 112.9
- C-H: O=C(OCC(F)(F)F)C(O)Cc1[c]cccc1 + [H]; 113.1
- C-F: O=C(OC[C](F)F)C(O)Cc1ccccc1 + [F]; 127.5

**O=C(OCC(F)(F)F)C(O)F**

- C-C: O=[C]OCC(F)(F)F + O[CH]F; 90.7
- C-H: O=C(OCC(F)(F)F)[C](O)F + [H]; 90.7
- C-C: [CH2]OC(=O)C(O)F + F[C](F)F; 95.7
- C-O: O=C([CH]F)OCC(F)(F)F + [OH]; 96.9
- C-O: O=[C]C(O)F + [O]CC(F)(F)F; 100.5
- C-H: O=C(O[CH]C(F)(F)F)C(O)F + [H]; 101.1
- C-F: O=C([CH]O)OCC(F)(F)F + [F]; 101.2
- O-H: [O]C(F)C(=O)OCC(F)(F)F + [H]; 109.2
- C-F: O=C(OC[C](F)F)C(O)F + [F]; 126.4